Effects of one substituent, calculated (gas phase, 298.15 K, from a machine-learned potential, ±0.6 kcal/mol):

Bond dissociation enthalpy

substituent,molecule,product,bond dissociation enthalpy (kcal/mol)
aminomethyl,NCCCc1cccc(-c2ccccc2)c1,NCCCc1cc[c]c(-c2ccccc2)c1 + [H],112.6
methoxycarbonyl,COC(=O)CCc1cccc(-c2ccccc2)c1,COC(=O)CCc1cc[c]c(-c2ccccc2)c1 + [H],112.6
acetyl,CC(=O)CCc1cccc(-c2ccccc2)c1,CC(=O)CCc1cc[c]c(-c2ccccc2)c1 + [H],112.7
carboxy,O=C(O)CCc1cccc(-c2ccccc2)c1,O=C(O)CCc1cc[c]c(-c2ccccc2)c1 + [H],112.7
acetoxy,CC(=O)OCCc1cccc(-c2ccccc2)c1,CC(=O)OCCc1cc[c]c(-c2ccccc2)c1 + [H],112.8
ethynyl,C#CCCc1cccc(-c2ccccc2)c1,C#CCCc1cc[c]c(-c2ccccc2)c1 + [H],112.8
methyl,CCCc1cccc(-c2ccccc2)c1,CCCc1cc[c]c(-c2ccccc2)c1 + [H],112.8
isopropyl,CC(C)CCc1cccc(-c2ccccc2)c1,CC(C)CCc1cc[c]c(-c2ccccc2)c1 + [H],112.8
dimethylamino,CN(C)CCc1cccc(-c2ccccc2)c1,CN(C)CCc1cc[c]c(-c2ccccc2)c1 + [H],112.8
mercapto,SCCc1cccc(-c2ccccc2)c1,SCCc1cc[c]c(-c2ccccc2)c1 + [H],112.8
H,CCc1cccc(-c2ccccc2)c1,CCc1cc[c]c(-c2ccccc2)c1 + [H],112.8
bromo,BrCCc1cccc(-c2ccccc2)c1,BrCCc1cc[c]c(-c2ccccc2)c1 + [H],112.9

substituent,molecule,product,bond dissociation enthalpy (kcal/mol)
tert-butyl,CC(C)(C)CC(=O)Nc1cccc([N+](=O)[O-])c1,CC(C)(C)CC(=O)Nc1[c]ccc([N+](=O)[O-])c1 + [H],113.6
aminomethyl,NCCC(=O)Nc1cccc([N+](=O)[O-])c1,NCCC(=O)Nc1[c]ccc([N+](=O)[O-])c1 + [H],113.6
isopropyl,CC(C)CC(=O)Nc1cccc([N+](=O)[O-])c1,CC(C)CC(=O)Nc1[c]ccc([N+](=O)[O-])c1 + [H],113.7
formyl,O=CCC(=O)Nc1cccc([N+](=O)[O-])c1,O=CCC(=O)Nc1[c]ccc([N+](=O)[O-])c1 + [H],113.7
ethyl,CCCC(=O)Nc1cccc([N+](=O)[O-])c1,CCCC(=O)Nc1[c]ccc([N+](=O)[O-])c1 + [H],113.7
acetyl,CC(=O)CC(=O)Nc1cccc([N+](=O)[O-])c1,CC(=O)CC(=O)Nc1[c]ccc([N+](=O)[O-])c1 + [H],113.7
H,CC(=O)Nc1cccc([N+](=O)[O-])c1,CC(=O)Nc1[c]ccc([N+](=O)[O-])c1 + [H],113.7
carboxy,O=C(O)CC(=O)Nc1cccc([N+](=O)[O-])c1,O=C(O)CC(=O)Nc1[c]ccc([N+](=O)[O-])c1 + [H],113.7
cyclopropyl,O=C(CC1CC1)Nc1cccc([N+](=O)[O-])c1,O=C(CC1CC1)Nc1[c]ccc([N+](=O)[O-])c1 + [H],113.7
cyano,N#CCC(=O)Nc1cccc([N+](=O)[O-])c1,N#CCC(=O)Nc1[c]ccc([N+](=O)[O-])c1 + [H],113.8
bromo,O=C(CBr)Nc1cccc([N+](=O)[O-])c1,O=C(CBr)Nc1[c]ccc([N+](=O)[O-])c1 + [H],113.9
fluoro,O=C(CF)Nc1cccc([N+](=O)[O-])c1,O=C(CF)Nc1[c]ccc([N+](=O)[O-])c1 + [H],114.0

Deprotonation enthalpy

substituent,molecule,product,deprotonation enthalpy (kcal/mol)
carboxy,C=CCOC(=O)NCC(=O)O,C=CCOC(=O)[N-]CC(=O)O,340.1
trifluoromethyl,C=CCOC(=O)NCC(F)(F)F,C=CCOC(=O)[N-]CC(F)(F)F,347.7
acetyl,C=CCOC(=O)NCC(C)=O,C=CCOC(=O)[N-]CC(C)=O,350.9
hydroxymethyl,C=CCOC(=O)NCCO,C=CCOC(=O)[N-]CCO,351.1
acetoxy,C=CCOC(=O)NCOC(C)=O,C=CCOC(=O)[N-]COC(C)=O,352.0
hydroxy,C=CCOC(=O)NCO,C=CCOC(=O)[N-]CO,352.9
ethynyl,C#CCNC(=O)OCC=C,C#CC[N-]C(=O)OCC=C,353.5
phenyl,C=CCOC(=O)NCc1ccccc1,C=CCOC(=O)[N-]Cc1ccccc1,354.7
isopropyl,C=CCOC(=O)NCC(C)C,C=CCOC(=O)[N-]CC(C)C,357.8
H,C=CCOC(=O)NC,C=CCOC(=O)[N-]C,359.1
methyl,C=CCOC(=O)NCC,C=CCOC(=O)[N-]CC,359.1
ethyl,C=CCOC(=O)NCCC,C=CCOC(=O)[N-]CCC,359.2